Bonds broken and formed, computed (isolated molecules, 298.15 K, bond dissociation enthalpies in kJ/mol, machine-learned potential, ±2 kJ/mol):

CS(=O)CCC(N)=O + OO -> O + CS(=O)CC(O)C(N)=O: ΔH -284.0 kJ/mol
  broken: H-C in CS(=O)CCC(N)=O 391.0, O-O in OO 209.5
  formed: H-O in O 496.4, C-O in CS(=O)CC(O)C(N)=O 388.1

CCC1CCC(F)CC1 + ClCl -> CCl + FC1CCC(CCl)CC1: ΔH -91.6 kJ/mol
  broken: C-C in CCC1CCC(F)CC1 373.6, Cl-Cl in ClCl 242.0
  formed: C-Cl in CCl 349.7, C-Cl in FC1CCC(CCl)CC1 357.5